Calculated effects of one substituent (isolated molecules, 298.15 K, machine-learned potential, ±0.5 kcal/mol):

Bond dissociation enthalpy

substituent: molecule; product; bond dissociation enthalpy (kcal/mol)
methylthio: CSc1nc(C(F)(F)F)c[nH]1; CSC1=NC(C(F)(F)F)=C[N]1 + [H]; 89.5
mercapto: FC(F)(F)c1c[nH]c(S)n1; FC(F)(F)C1=C[N]C(S)=N1 + [H]; 90.5
methoxy: COc1nc(C(F)(F)F)c[nH]1; COC1=NC(C(F)(F)F)=C[N]1 + [H]; 91.0
vinyl: C=Cc1nc(C(F)(F)F)c[nH]1; C=CC1=NC(C(F)(F)F)=C[N]1 + [H]; 92.7
cyclopropyl: FC(F)(F)c1c[nH]c(C2CC2)n1; FC(F)(F)C1=C[N]C(C2CC2)=N1 + [H]; 94.1
chloro: FC(F)(F)c1c[nH]c(Cl)n1; FC(F)(F)C1=C[N]C(Cl)=N1 + [H]; 96.3
acetoxy: CC(=O)Oc1nc(C(F)(F)F)c[nH]1; CC(=O)OC1=NC(C(F)(F)F)=C[N]1 + [H]; 97.9
hydroxymethyl: OCc1nc(C(F)(F)F)c[nH]1; OCC1=NC(C(F)(F)F)=C[N]1 + [H]; 98.8
cyano: N#Cc1nc(C(F)(F)F)c[nH]1; N#CC1=NC(C(F)(F)F)=C[N]1 + [H]; 100.7
methylsulfonyl: CS(=O)(=O)c1nc(C(F)(F)F)c[nH]1; CS(=O)(=O)C1=NC(C(F)(F)F)=C[N]1 + [H]; 105.1
nitro: O=[N+]([O-])c1nc(C(F)(F)F)c[nH]1; O=[N+]([O-])C1=NC(C(F)(F)F)=C[N]1 + [H]; 105.4
carboxy: O=C(O)c1nc(C(F)(F)F)c[nH]1; O=C(O)C1=NC(C(F)(F)F)=C[N]1 + [H]; 107.5

substituent: molecule; product; bond dissociation enthalpy (kcal/mol)
vinyl: C=CCCCCCC(=O)OC; [CH2]C=C + [CH2]CCCC(=O)OC; 74.4
phenyl: COC(=O)CCCCCc1ccccc1; [CH2]CCCC(=O)OC + [CH2]c1ccccc1; 77.9
ethynyl: C#CCCCCCC(=O)OC; C#C[CH2] + [CH2]CCCC(=O)OC; 78.8
methoxy: COCCCCCC(=O)OC; [CH2]OC + [CH2]CCCC(=O)OC; 86.1
acetamido: COC(=O)CCCCCNC(C)=O; [CH2]CCCC(=O)OC + [CH2]NC(C)=O; 86.1
hydroxy: COC(=O)CCCCCO; [CH2]CCCC(=O)OC + [CH2]O; 88.3
ethyl: CCCCCCCC(=O)OC; [CH2]CC + [CH2]CCCC(=O)OC; 88.9
chloro: COC(=O)CCCCCCl; [CH2]CCCC(=O)OC + [CH2]Cl; 88.9
H: CCCCCC(=O)OC; [CH3] + [CH2]CCCC(=O)OC; 89.2
benzyl: COC(=O)CCCCCCc1ccccc1; [CH2]CCCC(=O)OC + [CH2]Cc1ccccc1; 89.4
bromo: COC(=O)CCCCCBr; [CH2]CCCC(=O)OC + [CH2]Br; 89.9
fluoro: COC(=O)CCCCCF; [CH2]CCCC(=O)OC + [CH2]F; 91.6

Proton affinity

substituent: molecule; product; proton affinity (kcal/mol)
cyano: N#CC(O)C(=O)OCS; N#CC(O)C(=O)[OH+]CS; 168.0
hydroxy: O=C(OCS)C(O)O; O=C([OH+]CS)C(O)O; 177.6
methylsulfonyl: CS(=O)(=O)C(O)C(=O)OCS; CS(=O)(=O)C(O)C(=O)[OH+]CS; 178.7
ethynyl: C#CC(O)C(=O)OCS; C#CC(O)C(=O)[OH+]CS; 179.5
methoxy: COC(O)C(=O)OCS; COC(O)C(=O)[OH+]CS; 179.8
vinyl: C=CC(O)C(=O)OCS; C=CC(O)C(=O)[OH+]CS; 181.4
methyl: CC(O)C(=O)OCS; CC(O)C(=O)[OH+]CS; 182.4
methoxycarbonyl: COC(=O)C(O)C(=O)OCS; COC(=O)C(O)C(=O)[OH+]CS; 183.1
isopropyl: CC(C)C(O)C(=O)OCS; CC(C)C(O)C(=O)[OH+]CS; 184.0
phenyl: O=C(OCS)C(O)c1ccccc1; O=C([OH+]CS)C(O)c1ccccc1; 184.1
tert-butyl: CC(C)(C)C(O)C(=O)OCS; CC(C)(C)C(O)C(=O)[OH+]CS; 185.6
benzyl: O=C(OCS)C(O)Cc1ccccc1; O=C([OH+]CS)C(O)Cc1ccccc1; 189.4